## Computed geometry (isolated molecules, Å, at the energy minimum)

### C[C@H]1NC[C@]2(S(=O)(=O)c3ccc(F)nc3)NCC[C@H]2[C@@H]1C(F)(F)F, C14H17F4N3O2S

41
C[C@H]1NC[C@]2(S(=O)(=O)c3ccc(F)nc3)NCC[C@H]2[C@@H]1C(F)(F)F C14H17F4N3O2S
C 3.0735 1.2164 -2.1096
C 2.3489 1.0177 -0.7876
N 1.0556 1.6897 -0.9119
C 0.1481 1.5543 0.2119
C -0.0396 0.1028 0.6571
S -0.9956 -0.8159 -0.6430
O -1.0791 -2.1981 -0.2632
O -0.5456 -0.4649 -1.9668
C -2.6211 -0.1424 -0.4732
C -3.0197 0.9550 -1.2379
C -4.3084 1.4273 -1.0861
C -5.1164 0.7613 -0.1683
F -6.3533 1.2083 0.0066
N -4.7802 -0.2824 0.5470
C -3.5322 -0.7388 0.3869
N -0.6469 -0.0948 1.9360
C -0.2153 -1.3945 2.4967
C 1.0584 -1.7680 1.7105
C 1.3475 -0.5014 0.8986
C 2.2212 -0.4760 -0.3544
C 3.5659 -1.1099 -0.0656
F 4.2433 -0.4334 0.8764
F 3.4385 -2.3686 0.3754
F 4.3518 -1.1727 -1.1458
H 3.0116 2.2666 -2.3861
H 4.1179 0.9293 -2.0538
H 2.5986 0.6242 -2.8937
H 2.8988 1.5276 0.0096
H 0.6021 1.3456 -1.7484
H 0.5531 2.0764 1.0822
H -0.7976 2.0358 -0.0401
H -2.3363 1.4017 -1.9463
H -4.6935 2.2651 -1.6455
H -3.2574 -1.6214 0.9493
H -1.6389 0.0824 1.9828
H -0.0160 -1.2682 3.5594
H -0.9761 -2.1656 2.3741
H 1.8850 -2.0078 2.3730
H 0.8752 -2.6200 1.0643
H 1.7949 0.2178 1.5943
H 1.7792 -1.0603 -1.1646

Rotational constants (GHz): 0.546, 0.132, 0.121

### C=CO[C@H](C#N)/C=C\F, C6H6FNO

15
C=CO[C@H](C#N)/C=C\F C6H6FNO
C -1.0630 0.6808 2.1539
C 0.1906 0.9558 1.8030
O 0.8580 0.5378 0.6875
C 0.1194 -0.2398 -0.2329
C -0.1316 -1.5957 0.3054
N -0.3229 -2.6672 0.6948
C 0.9251 -0.3280 -1.4895
C 0.4508 -0.0006 -2.6813
F -0.8055 0.4307 -2.8489
H -1.7253 0.0437 1.5898
H -1.4359 1.1049 3.0719
H 0.8402 1.5742 2.4029
H -0.8459 0.2284 -0.4361
H 1.9436 -0.6762 -1.4138
H 1.0024 -0.0489 -3.6067

Rotational constants (GHz): 2.303, 1.084, 0.903

### C=C[C@H](S/C=C/CF)C(=O)O, C7H9FO2S

20
C=C[C@H](S/C=C/CF)C(=O)O C7H9FO2S
C 2.5777 -1.0992 -1.3877
C 1.4183 -0.4988 -1.1283
C 1.3312 0.8725 -0.5458
S 0.7166 0.8692 1.1818
C -0.8176 0.0476 0.9875
C -1.2981 -0.7718 1.9253
C -2.6720 -1.3363 1.8447
F -2.6135 -2.7268 1.8718
C 0.4297 1.7811 -1.3451
O -0.6032 1.4419 -1.8632
O 0.9011 3.0379 -1.3928
H 2.6081 -2.0976 -1.7972
H 3.5228 -0.6102 -1.1916
H 0.4776 -0.9944 -1.3298
H 2.3162 1.3278 -0.4629
H -1.3953 0.3010 0.1053
H -0.7017 -1.0340 2.7908
H -3.1658 -1.0380 0.9207
H -3.2811 -1.0308 2.6953
H 0.2491 3.5589 -1.8787

Rotational constants (GHz): 1.369, 0.477, 0.437

### O=C(NCCO)NCC1CC1, C7H14N2O2

25
O=C(NCCO)NCC1CC1 C7H14N2O2
O -0.2438 -0.2992 -1.3117
C 0.2835 0.3689 -0.4292
N 0.2078 1.7347 -0.4005
C -0.7641 2.4487 -1.2241
C -0.3830 2.5475 -2.6944
O -0.7025 1.3994 -3.4413
N 0.9947 -0.1994 0.5874
C 1.3186 -1.6128 0.5805
C 0.4502 -2.4383 1.5019
C -0.0606 -1.8740 2.7956
C -1.0059 -2.1289 1.6510
H 0.4882 2.1880 0.4500
H -1.7479 1.9816 -1.1441
H -0.8282 3.4548 -0.8121
H 0.6844 2.7866 -2.7611
H -0.9397 3.3743 -3.1375
H -0.5404 0.6338 -2.8698
H 1.5103 0.4018 1.2023
H 2.3658 -1.7230 0.8652
H 1.2052 -1.9640 -0.4435
H 0.7209 -3.4857 1.5145
H 0.1687 -0.8424 3.0192
H -0.1056 -2.5275 3.6529
H -1.6949 -2.9548 1.7335
H -1.3817 -1.2702 1.1153

Rotational constants (GHz): 2.690, 0.497, 0.481

### O=C(O)CCC(=O)OO[N+](=O)[O-], C4H5NO7

17
O=C(O)CCC(=O)OO[N+](=O)[O-] C4H5NO7
O -1.9252 -0.0738 1.4121
C -1.8973 0.9996 0.8698
O -2.4824 2.0977 1.3767
C -1.2214 1.2823 -0.4436
C -0.5442 0.0387 -0.9848
C 0.5862 -0.3801 -0.0881
O 1.2423 0.3059 0.6278
O 0.8042 -1.7385 -0.2690
O 1.8624 -2.1789 0.5427
N 3.1477 -1.8516 -0.1310
O 3.0816 -1.2835 -1.1725
O 4.0538 -2.2424 0.5309
H -2.8811 1.8360 2.2163
H -1.9710 1.6521 -1.1420
H -0.5028 2.0859 -0.2890
H -1.2434 -0.7871 -1.0913
H -0.1093 0.2377 -1.9652

Rotational constants (GHz): 2.750, 0.422, 0.408

### O=CCOC(=O)NCC1CC1, C7H11NO3

22
O=CCOC(=O)NCC1CC1 C7H11NO3
O -2.0994 1.9364 0.1249
C -1.6455 2.8207 -0.5518
C -0.1765 3.1560 -0.6303
O 0.6088 2.3036 0.1711
C 0.7537 1.0536 -0.3515
O 0.3948 0.7531 -1.4664
N 1.3923 0.2542 0.5295
C 1.4606 -1.1796 0.3027
C 0.3120 -1.9335 0.9130
C -1.0183 -1.9013 0.2197
C -0.1972 -3.1620 0.2137
H -2.2938 3.4676 -1.1699
H -0.0254 4.1673 -0.2535
H 0.1324 3.1187 -1.6760
H 1.4585 0.6034 1.4690
H 1.4642 -1.3232 -0.7763
H 2.4123 -1.5414 0.6922
H 0.2932 -1.9526 1.9953
H -1.0780 -1.3318 -0.6954
H -1.9052 -1.8784 0.8330
H -0.5286 -3.9909 0.8194
H 0.2850 -3.4397 -0.7123

Rotational constants (GHz): 2.047, 0.671, 0.571